One bond to hydrogen stretched or pressed: calculated positions (Å) and forces (eV/Å, ±0.009); atoms in the order of the SMILES, hydrogens last

molecule	bond	relaxed length (Å)	length (Å)	force on H, away from its neighbour (eV/Å)	energy above the relaxed shape (eV)
C=C(C)c1cc(NC(C)=O)[nH]n1	N11–H23	1.007	0.885	8.289	0.440
CC(=O)O[C@@H](C[C@@H]1CO1)N=O	C6–H16	1.090	0.959	6.364	0.364
C=C(C)C/C=C/C	C5–H15	1.087	1.305	-4.027	0.537

C=C(C)c1cc(NC(C)=O)[nH]n1

atom	x (Å)	y (Å)	z (Å)	Fx (eV/Å)	Fy (eV/Å)	Fz (eV/Å)
C1	2.492	-1.795	-1.946	0.000	0.028	0.041
C2	1.164	-1.652	-2.025	-0.023	-0.008	-0.016
C3	0.352	-2.313	-3.098	0.027	-0.029	-0.020
C4	0.428	-0.833	-1.057	-0.059	-0.001	-0.011
C5	0.925	-0.093	0.044	-0.001	0.018	0.031
C6	-0.196	0.475	0.598	0.063	-0.014	-0.011
N7	-0.312	1.310	1.706	0.073	-0.012	0.002
C8	-1.486	1.817	2.188	-0.110	0.002	-0.011
C9	-1.361	2.684	3.412	-0.031	0.018	0.002
O10	-2.560	1.577	1.666	0.093	-0.014	-0.005
N11	-1.255	0.086	-0.140	7.807	-2.004	-1.256
N12	-0.895	-0.716	-1.159	0.059	-0.031	-0.029
H13	3.071	-1.315	-1.170	0.000	-0.006	-0.009
H14	3.027	-2.400	-2.663	0.014	-0.017	-0.023
H15	-0.395	-2.975	-2.661	-0.002	0.002	0.005
H16	0.995	-2.888	-3.762	-0.010	0.010	0.017
H17	-0.191	-1.571	-3.680	-0.012	0.014	-0.008
H18	1.940	0.009	0.383	0.004	0.002	-0.002
H19	0.542	1.543	2.180	-0.009	-0.010	-0.014
H20	-1.890	2.201	4.231	0.013	0.009	-0.016
H21	-1.852	3.633	3.211	0.009	-0.022	0.006
H22	-0.331	2.866	3.707	0.020	0.003	0.015
H23	-2.095	0.316	0.016	-7.923	2.061	1.313

CC(=O)O[C@@H](C[C@@H]1CO1)N=O

atom	x (Å)	y (Å)	z (Å)	Fx (eV/Å)	Fy (eV/Å)	Fz (eV/Å)
C1	1.155	2.338	2.519	0.002	0.009	0.012
C2	0.946	1.931	1.096	0.011	0.001	-0.042
O3	1.340	2.508	0.122	0.000	-0.003	0.018
O4	0.237	0.768	1.033	-0.014	-0.028	0.015
C5	-0.133	0.360	-0.257	-0.103	0.067	-0.070
C6	-0.575	-1.091	-0.202	-4.306	3.141	-2.836
C7	-0.766	-1.660	-1.577	-0.141	0.092	-0.092
C8	-0.373	-3.032	-1.884	0.008	-0.036	0.019
O9	0.445	-1.931	-2.287	0.029	0.007	0.011
N10	-1.283	1.157	-0.801	0.034	0.008	-0.003
O11	-1.616	2.076	-0.102	-0.009	0.004	0.007
H12	1.634	1.530	3.068	-0.003	0.002	0.002
H13	1.766	3.233	2.551	0.003	-0.006	-0.001
H14	0.188	2.528	2.979	-0.001	-0.001	0.002
H15	0.676	0.511	-0.974	0.002	0.002	0.001
H16	0.106	-1.588	0.255	4.521	-3.302	3.027
H17	-1.498	-1.165	0.376	-0.041	0.050	-0.065
H18	-1.534	-1.200	-2.186	0.005	-0.017	-0.012
H19	-0.858	-3.559	-2.695	0.005	0.004	0.022
H20	0.048	-3.647	-1.097	-0.002	0.007	-0.017

C=C(C)C/C=C/C

atom	x (Å)	y (Å)	z (Å)	Fx (eV/Å)	Fy (eV/Å)	Fz (eV/Å)
C1	-2.242	-1.512	0.892	0.009	0.019	0.014
C2	-1.506	-0.745	0.085	-0.027	-0.020	0.004
C3	-1.222	-1.120	-1.338	0.017	-0.007	0.018
C4	-0.899	0.550	0.565	0.033	-0.180	0.187
C5	0.599	0.481	0.633	1.317	-2.339	2.209
C6	1.427	1.230	-0.093	0.193	-0.233	0.232
C7	2.919	1.151	-0.027	0.040	0.014	-0.026
H8	-2.664	-2.447	0.549	-0.002	0.001	-0.004
H9	-2.441	-1.221	1.915	0.005	-0.002	-0.015
H10	-1.666	-2.080	-1.591	-0.003	0.006	-0.004
H11	-0.147	-1.173	-1.514	0.006	-0.003	0.000
H12	-1.618	-0.363	-2.017	-0.008	0.009	-0.015
H13	-1.303	0.784	1.552	0.007	0.004	-0.024
H14	-1.186	1.360	-0.111	0.048	0.012	-0.012
H15	1.097	-0.399	1.458	-1.531	2.709	-2.556
H16	1.004	1.956	-0.780	-0.058	-0.009	0.006
H17	3.238	0.393	0.687	-0.030	0.011	-0.010
H18	3.351	2.107	0.274	-0.007	0.005	-0.004
H19	3.343	0.903	-1.001	-0.007	0.005	0.003